## Computed isomers of C13H22F3N3O4 (gas phase, 298.15 K, machine-learned potential, ±1.4 kJ/mol)

isomer,ΔH relative to the lowest isomer listed (kJ/mol)
CN(C)[C@@H]1[C@@H](N)[C@H](/C=N\O)O[C@@H]2[C@@H]1[C@H](OC(F)(F)F)CC[C@@H]2O,19
CN(C)[C@@H]1[C@@H](N)[C@H](/C=N\O)O[C@@H]2[C@@H]1[C@@H](OC(F)(F)F)CC[C@H]2O,15
CN(C)[C@@H]1[C@@H](N)[C@@H](/C=N/O)O[C@@H]2[C@@H]1[C@H](OC(F)(F)F)CC[C@@H]2O,5
CN(C)[C@@H]1[C@@H](N)[C@@H](/C=N\O)O[C@H]2[C@H]1[C@@H](OC(F)(F)F)CC[C@H]2O,0